Geometry (calculated, gas phase, Å, at the energy minimum)

31
C9H19BO2
O -0.2980 1.4181 -2.9868
H 0.1428 1.7837 -0.3147
H -1.1315 -0.8650 2.3511
H 0.1351 -2.4730 0.1384
H -2.1568 1.3697 2.6038
C 1.6282 -0.3080 -0.8711
H 1.3914 0.6646 1.5719
H -0.1432 0.1187 3.4102
C 2.6486 -1.3979 -0.5618
C 0.7133 -0.1896 1.4606
H 2.2244 -2.3928 -0.6898
H 1.3506 -0.3862 -1.9263
H -2.3716 0.3288 -3.1884
C 0.3433 -0.3191 -0.0250
C -1.7151 1.1293 0.5043
H 2.1082 0.6686 -0.7440
H 1.2675 -1.0763 1.7747
C -0.4859 0.0164 2.3791
C -0.5182 0.9125 -0.4346
C -0.4166 -1.6255 -0.2687
H -2.4240 0.3068 0.3907
O -2.1878 0.2807 -2.2473
H 0.5304 1.8097 -2.7107
H -1.3997 -1.6183 0.1972
H -2.2524 2.0307 0.2013
B -0.9981 0.8717 -1.9420
H -0.5654 -1.7976 -1.3355
H 3.0285 -1.3209 0.4554
H -0.6629 2.1344 2.0845
C -1.2848 1.2420 1.9601
H 3.4999 -1.3161 -1.2368

Structure: CC[C@@]1(C)CCCC[C@@H]1B(O)O

39
C11H20N4OS3
H 0.7269 -4.0674 -1.5973
C 2.4504 0.9926 0.1369
C 2.5940 -1.3803 -0.6346
C 0.4286 -0.0310 -0.9832
C 3.0083 -0.3901 0.4422
C -1.3205 -1.2218 0.1490
H 3.0930 -1.1075 -1.5702
N -3.0004 2.2480 2.3867
H 2.7819 1.7190 0.8815
H -4.1344 -0.8722 1.7795
O -0.0239 2.7333 -1.1355
H -3.3545 3.1857 2.2672
H -0.0614 3.9686 1.0099
H 4.0969 -0.3600 0.5002
H 2.8082 1.3420 -0.8362
C -3.4511 -0.0676 1.5402
C 0.3037 2.2807 -0.0557
H 0.5754 2.6766 1.9463
H 0.6339 0.4442 -1.9459
C 1.0944 -1.4115 -0.9390
H 2.9303 -2.3889 -0.4009
N -0.9957 -0.3250 -0.9231
N 1.3446 -3.5225 -2.1863
H 1.3247 -3.9462 -3.1034
S -1.7327 -0.4773 1.7956
H -0.2078 -2.0691 -2.5134
C 0.9227 0.9095 0.1222
C 0.8513 -2.1501 -2.2599
H -2.0890 2.1790 1.9495
H -1.5929 0.4932 -0.9404
H -4.8951 1.3772 2.2996
S 0.1608 -2.2479 0.4089
S -3.9796 0.8705 0.0589
H 1.4211 -1.6285 -3.0334
H 0.6065 0.5182 1.0907
H -2.1792 -1.8371 -0.1115
N 0.1212 2.9845 1.1057
H 2.6411 -0.7178 1.4175
C -3.9016 1.2969 1.8816

Structure: NC[C@@]12CCC[C@@H](C(N)=O)[C@@H]1N[C@H](S[C@@H]1S[C@@H]1N)S2

39
C11H20N4OS3
H 2.1730 -1.6755 -0.4083
N -0.6164 0.3231 -1.2544
H 1.0042 1.2923 2.3587
H 0.2583 -3.8560 -0.6191
H 0.7094 -2.5095 2.0428
H -1.6045 -1.1979 -2.3355
C 1.1575 -2.0277 -0.5876
C 1.3087 1.0114 0.2607
H 1.8760 -3.9251 -0.8051
C 1.7441 0.8067 1.7162
C -3.4515 0.8283 0.1179
H -1.0152 1.2555 -1.3384
H -3.2667 0.1691 0.9570
C 0.5705 -1.4552 1.8126
N 2.1134 0.7975 -2.0283
C 1.8529 -0.6682 2.1040
H -0.2461 -1.0749 2.4321
H 2.0799 -0.7437 3.1680
C 0.0235 0.1989 0.0577
H 2.6990 1.3026 1.8757
H 1.1422 0.6433 -2.2646
H 2.8324 0.5504 -2.6855
H -2.5813 2.5266 1.1844
O 3.6066 0.6059 -0.3390
H -2.4101 3.8834 -0.7614
N 1.1339 -3.4586 -0.3029
H -0.6575 0.5649 0.8397
C 2.4577 0.7563 -0.7156
S -1.5134 -1.8744 -0.0133
H -2.8957 2.6461 -1.7283
S -3.3769 0.0092 -1.4615
C -3.0093 2.2367 0.2341
H 0.9067 -1.7798 -1.6237
C 0.1858 -1.2926 0.3447
H 1.0453 2.0650 0.1164
S -4.8403 1.9731 0.3317
C -1.6884 -0.6716 -1.3848
H 2.6956 -1.1149 1.5762
N -2.4034 2.8794 -0.8736

Structure: NC[C@@]12CCC[C@@H](C(N)=O)[C@H]1N[C@H](S[C@@H]1S[C@@H]1N)S2

39
C11H20N4OS3
H 0.4457 -1.0891 3.4271
C -1.1867 0.1238 2.6841
S 0.1161 1.6518 -4.7091
H 1.0925 1.2300 -0.6149
C -0.5133 -1.2295 2.9245
C -0.3057 0.1404 0.3910
C 0.2558 -0.1917 -1.8310
H -1.7517 -0.5783 -5.3396
H 0.2216 -2.9436 1.8266
N 1.0460 1.7891 3.4165
C -1.2412 1.2783 -3.5407
H 1.0501 0.0293 -2.5408
C -0.4639 0.9970 1.6451
H -1.1317 -1.8198 3.6018
C 0.8315 1.6673 2.0831
H -2.1936 -0.0543 2.2987
H 2.4261 -0.2641 0.3978
H 2.7092 -2.6460 0.2149
C 1.9376 -0.9728 1.0717
S 0.4989 -1.8689 -1.0652
C 0.4829 -1.1657 0.6258
N -2.2485 0.2657 -5.5933
H 1.9687 -0.5343 2.0698
N 2.6103 -2.2674 1.1498
H 3.5451 -2.1454 1.5148
H 0.3824 1.4792 4.0976
C -0.3046 -2.0131 1.6237
H -1.3299 0.6585 3.6255
H -2.2210 2.3139 -5.1892
S -1.2953 -0.3227 -2.7628
H 1.8485 2.3149 3.7120
H -2.2199 0.3807 -6.5953
N 0.1926 0.8015 -0.7977
H -1.1153 1.8346 1.3774
H -1.4500 2.0988 -2.8677
H -1.3205 -0.1895 0.1404
H -1.2734 -2.2586 1.1830
C -1.7250 1.3898 -4.9281
O 1.6293 2.1102 1.2728

Structure: NC[C@@]12CCC[C@@H](C(N)=O)[C@H]1N[C@H](S[C@H]1S[C@H]1N)S2

18
C5H9NO2Si
H 2.1548 1.2699 2.6454
C 1.1126 0.5448 -1.0603
O 2.0192 0.9178 -1.7439
N -0.7455 -0.8396 -0.7223
C 2.3499 2.0721 1.9456
H 0.7043 0.2550 1.0125
H -1.1399 -2.1157 -2.2679
Si -2.8853 -2.4468 -0.3177
C -1.4299 -1.7647 -1.2775
H -2.9687 -1.7447 0.9702
H 1.9760 2.9100 0.0622
C 1.7561 2.1090 0.7555
H -0.2410 1.4965 0.2476
O 0.3124 -0.4477 -1.5771
H 3.0464 2.8390 2.2503
H -2.6786 -3.8921 -0.1186
C 0.7677 1.0809 0.3059
H -4.1106 -2.2437 -1.1101

Structure: C=CCC(=O)O/N=C/[SiH3]

30
C10H16F3N
C 0.5530 -2.2793 0.2499
H -1.1486 -3.5767 -0.1296
H -3.0622 2.4279 0.2483
H 0.7274 -3.0534 -1.7728
C -0.4628 -3.3400 0.6851
C 0.7032 2.8332 -1.1136
H 0.5371 0.3777 1.1472
H 2.2412 -1.2364 1.1334
H -1.4059 1.1049 -0.9430
H 1.8856 -3.7480 -0.6347
H -3.3853 4.2436 0.0701
C -0.1906 -1.0568 -0.2216
C -0.3255 2.5793 -0.0112
H -1.0148 4.6660 -0.1824
C 1.3723 -2.8289 -0.9219
H 0.2376 2.6555 0.9233
F 1.2193 4.0667 -1.0292
F 1.7216 1.9735 -1.0391
C -0.1141 0.1648 0.3095
C 1.4895 -1.9752 1.4136
C -2.6803 3.4263 0.0946
F 0.1605 2.7060 -2.3291
H -1.0511 -2.9862 1.5317
N -0.8914 1.2602 -0.0879
H 2.0092 -2.8853 1.7148
H -0.8508 -1.2120 -1.0723
C -1.3780 3.6562 -0.0448
H 0.0458 -4.2604 0.9773
H 2.1174 -2.1019 -1.2445
H 0.9410 -1.6013 2.2789

Structure: C=C[C@@H](N/C=C/C(C)(C)C)C(F)(F)F